## Electron affinities of radicals, computed (gas phase, 298.15 K, from a machine-learned potential, ±0.5 kcal/mol)

radical: anion, electron affinity (kcal/mol)
- N[CH]C(=O)Nc1cccc(Cl)c1: N[CH-]C(=O)Nc1cccc(Cl)c1, 32.5
- NCC(=O)[N]c1cccc(Cl)c1: NCC(=O)[N-]c1cccc(Cl)c1, 71.0